Reaction enthalpies from bond strengths (computed, isolated molecules, 298.15 K, bond dissociation enthalpies in kJ/mol, from a machine-learned potential, ±3 kJ/mol)

Cc1ccc(C2OC2C(C)C)cc1 + ClCl → CC(C)C1OC1c1ccc(Cl)cc1 + CCl: ΔH -81.6 kJ/mol
  broken: C-C in Cc1ccc(C2OC2C(C)C)cc1 432.7, Cl-Cl in ClCl 242.0
  formed: C-Cl in CC(C)C1OC1c1ccc(Cl)cc1 406.6, C-Cl in CCl 349.7